Geometry and vibrations, computed (isolated molecules, Å, at the energy minimum)

O=C[C@]12CCC[C@@H]1CCO[C@H]2/C=N\c1ccccn1, C15H18N2O2:

37
C15H18N2O2
O -1.35 2.47 -1.71
C -1.27 1.70 -0.79
C -0.45 0.42 -0.75
C 0.88 0.79 -0.07
C 1.65 1.53 -1.19
C 1.11 0.97 -2.53
C 0.04 -0.05 -2.13
C -1.13 -0.34 -3.05
C -2.03 -1.34 -2.35
O -2.43 -0.92 -1.04
C -1.37 -0.64 -0.13
C -0.69 -1.92 0.29
N 0.03 -2.18 1.32
C 0.31 -1.21 2.30
C 1.61 -1.21 2.82
C 1.93 -0.29 3.80
C 0.94 0.57 4.27
C -0.33 0.45 3.72
N -0.65 -0.41 2.75
H -1.80 1.91 0.16
H 0.76 1.38 0.83
H 1.40 -0.13 0.20
H 2.72 1.38 -1.08
H 1.46 2.60 -1.13
H 0.66 1.77 -3.12
H 1.89 0.50 -3.13
H 0.55 -1.00 -1.94
H -0.78 -0.77 -4.00
H -1.67 0.58 -3.28
H -1.52 -2.31 -2.30
H -2.97 -1.49 -2.89
H -1.87 -0.23 0.75
H -0.88 -2.77 -0.36
H 2.33 -1.92 2.44
H 2.93 -0.24 4.21
H 1.13 1.30 5.04
H -1.14 1.08 4.07

Harmonic vibrations (cm^-1): 34, 46, 58, 86, 118, 129, 152, 180, 201, 213, 243, 267, 292, 324, 352, 390, 413, 428, 466, 486, 495, 528, 577, 612, 632, 635, 655, 737, 748, 755, 808, 813, 823, 858, 887, 901, 913, 923, 934, 952, 969, 983, 993, 1010, 1011, 1027, 1036, 1064, 1066, 1101, 1114, 1117, 1123, 1135, 1161, 1166, 1195, 1216, 1241, 1243, 1261, 1274, 1275, 1284, 1312, 1318, 1323, 1338, 1344, 1351, 1363, 1383, 1407, 1412, 1428, 1432, 1464, 1492, 1495, 1496, 1502, 1514, 1517, 1612, 1637, 1702, 1778, 2895, 2971, 3001, 3049, 3051, 3065, 3073, 3098, 3107, 3109, 3113, 3117, 3123, 3129, 3173, 3194, 3212, 3218
Zero-point energy: 195.1 kcal/mol
Entropy at 298.15 K (vibrations below 60 cm^-1 counted as 60): 531.3 J/(mol K)
Rotational constants (GHz): 0.691, 0.287, 0.257

CC(C)[C@H]1CCC[C@]2(S(=O)(=O)Nc3[nH]nnc3[N+](=O)[O-])NCS[C@@H]12, C12H20N6O4S2:

44
C12H20N6O4S2
C -2.15 1.55 -3.22
C -1.86 0.32 -2.36
C -2.71 -0.84 -2.86
C -2.09 0.65 -0.87
C -2.59 -0.53 0.00
C -2.23 -0.36 1.48
C -0.71 -0.42 1.69
C 0.07 0.32 0.60
S 0.93 -0.92 -0.45
O 1.80 -0.26 -1.37
O 0.02 -1.93 -0.88
N 1.95 -1.67 0.62
C 3.11 -1.09 1.07
N 3.96 -0.37 0.33
N 5.03 0.04 1.07
N 4.88 -0.43 2.27
C 3.72 -1.13 2.31
N 3.21 -1.75 3.47
O 2.14 -2.37 3.33
O 3.81 -1.65 4.52
N 1.15 1.14 1.12
C 1.50 2.24 0.21
S 0.15 2.47 -1.02
C -0.89 1.28 -0.14
H -1.87 1.37 -4.25
H -3.22 1.78 -3.18
H -1.61 2.44 -2.88
H -0.81 0.05 -2.50
H -2.45 -1.78 -2.40
H -2.58 -0.95 -3.94
H -3.77 -0.65 -2.67
H -2.87 1.42 -0.84
H -3.66 -0.63 -0.11
H -2.14 -1.46 -0.35
H -2.70 -1.15 2.06
H -2.63 0.59 1.86
H -0.44 -0.00 2.66
H -0.42 -1.47 1.73
H 1.51 -2.25 1.34
H 3.84 -0.10 -0.63
H 0.87 1.50 2.02
H 1.66 3.14 0.79
H 2.40 2.01 -0.35
H -1.31 1.83 0.70

Harmonic vibrations (cm^-1): 23, 28, 50, 55, 78, 80, 110, 132, 140, 164, 176, 196, 210, 217, 224, 226, 243, 266, 283, 286, 306, 318, 326, 347, 359, 384, 414, 441, 456, 460, 469, 481, 537, 545, 588, 594, 605, 641, 661, 682, 685, 691, 726, 745, 774, 778, 788, 823, 859, 862, 882, 892, 918, 925, 934, 960, 973, 981, 1005, 1018, 1029, 1040, 1074, 1103, 1108, 1134, 1140, 1150, 1174, 1183, 1194, 1204, 1207, 1235, 1258, 1270, 1284, 1303, 1314, 1316, 1330, 1335, 1350, 1361, 1364, 1372, 1379, 1380, 1391, 1408, 1412, 1413, 1425, 1427, 1461, 1485, 1489, 1501, 1505, 1511, 1513, 1514, 1525, 1535, 1588, 1668, 3002, 3021, 3027, 3031, 3043, 3053, 3054, 3073, 3082, 3090, 3099, 3105, 3107, 3121, 3129, 3135, 3142, 3529, 3552, 3622
Zero-point energy: 220.7 kcal/mol
Entropy at 298.15 K (vibrations below 60 cm^-1 counted as 60): 648.5 J/(mol K)
Rotational constants (GHz): 0.432, 0.150, 0.138

CC(C)[C@H]1CCC[C@@]2(S(=O)(=O)Nc3[nH]nnc3[N+](=O)[O-])NCS[C@@H]12, C12H20N6O4S2:

44
C12H20N6O4S2
C 3.57 -1.45 -1.15
C 3.41 -0.13 -0.42
C 4.36 -0.07 0.77
C 1.96 0.11 0.03
C 1.80 1.47 0.74
C 0.35 1.97 0.80
C -0.64 0.81 0.71
C -0.52 0.14 -0.65
S -1.27 -1.51 -0.61
O -1.27 -2.03 -1.94
O -0.72 -2.26 0.47
N -2.85 -1.23 -0.22
C -3.28 -1.09 1.08
N -2.82 -1.77 2.14
N -3.48 -1.43 3.28
N -4.38 -0.56 2.96
C -4.28 -0.32 1.63
N -5.10 0.61 0.93
O -5.94 1.25 1.54
O -4.88 0.71 -0.28
N -1.29 0.87 -1.66
C -0.55 0.93 -2.91
S 1.21 1.14 -2.46
C 0.96 -0.05 -1.11
H 3.21 -2.28 -0.54
H 3.05 -1.47 -2.11
H 4.63 -1.63 -1.36
H 3.67 0.69 -1.11
H 4.35 0.90 1.27
H 4.10 -0.84 1.50
H 5.38 -0.26 0.44
H 1.71 -0.69 0.74
H 2.19 1.37 1.76
H 2.42 2.21 0.24
H 0.17 2.65 -0.03
H 0.18 2.53 1.71
H -1.66 1.16 0.85
H -0.43 0.08 1.50
H -3.34 -0.61 -0.86
H -2.04 -2.41 2.15
H -1.47 1.80 -1.32
H -0.88 1.76 -3.52
H -0.67 -0.01 -3.45
H 1.07 -1.04 -1.54

Harmonic vibrations (cm^-1): 21, 27, 34, 56, 64, 74, 101, 125, 136, 152, 177, 180, 198, 211, 217, 232, 237, 264, 273, 296, 311, 313, 338, 349, 364, 374, 416, 438, 454, 469, 472, 502, 534, 560, 589, 603, 627, 637, 660, 692, 712, 729, 739, 755, 776, 778, 794, 809, 863, 871, 885, 902, 914, 932, 936, 940, 977, 982, 1002, 1005, 1031, 1034, 1076, 1086, 1111, 1128, 1149, 1176, 1178, 1187, 1188, 1204, 1230, 1234, 1262, 1270, 1274, 1298, 1304, 1315, 1323, 1341, 1351, 1360, 1364, 1373, 1379, 1384, 1392, 1403, 1409, 1413, 1424, 1425, 1480, 1489, 1493, 1496, 1502, 1505, 1510, 1512, 1526, 1529, 1590, 1663, 2991, 3010, 3029, 3032, 3042, 3044, 3050, 3079, 3087, 3090, 3096, 3102, 3106, 3107, 3117, 3125, 3159, 3497, 3536, 3619
Zero-point energy: 220.7 kcal/mol
Entropy at 298.15 K (vibrations below 60 cm^-1 counted as 60): 653.9 J/(mol K)
Rotational constants (GHz): 0.395, 0.137, 0.129

CCOc1c(N)ccc([C@H](N)O)c1C(=O)CCS(N)(=O)=O, C12H19N3O5S:

40
C12H19N3O5S
C -1.20 3.04 1.71
C -0.69 2.60 0.37
O -1.47 1.46 -0.04
C -1.00 0.85 -1.18
C -1.21 1.46 -2.43
N -1.85 2.70 -2.49
C -0.72 0.83 -3.56
C -0.09 -0.41 -3.47
C 0.05 -1.05 -2.25
C 0.68 -2.43 -2.19
N -0.23 -3.54 -2.02
O 1.60 -2.44 -1.11
C -0.42 -0.41 -1.09
C -0.37 -1.10 0.25
O -1.08 -2.06 0.46
C 0.56 -0.54 1.28
C 0.50 -1.33 2.58
S 1.34 -0.51 3.89
N 2.90 -0.48 3.38
O 1.27 -1.35 5.05
O 0.88 0.85 3.93
H -2.26 3.29 1.65
H -0.66 3.93 2.04
H -1.07 2.26 2.46
H 0.36 2.30 0.43
H -0.76 3.38 -0.38
H -2.28 2.88 -3.38
H -2.52 2.81 -1.74
H -0.85 1.30 -4.53
H 0.29 -0.88 -4.36
H 1.21 -2.59 -3.14
H -0.93 -3.32 -1.32
H -0.71 -3.75 -2.89
H 1.73 -3.37 -0.90
H 0.29 0.50 1.46
H 1.57 -0.56 0.86
H 0.93 -2.32 2.49
H -0.53 -1.44 2.92
H 3.24 0.47 3.31
H 3.49 -1.05 3.96

Harmonic vibrations (cm^-1): 17, 27, 37, 65, 71, 88, 92, 114, 126, 151, 158, 171, 180, 203, 214, 220, 249, 260, 282, 294, 307, 317, 328, 363, 364, 389, 408, 429, 437, 464, 477, 501, 537, 539, 567, 593, 618, 622, 642, 687, 709, 726, 770, 771, 810, 820, 824, 838, 875, 897, 912, 939, 952, 974, 997, 1029, 1054, 1080, 1090, 1101, 1127, 1137, 1152, 1153, 1181, 1188, 1192, 1212, 1249, 1265, 1288, 1302, 1306, 1314, 1328, 1353, 1387, 1403, 1409, 1411, 1432, 1450, 1456, 1462, 1487, 1493, 1508, 1531, 1550, 1595, 1629, 1645, 1660, 1665, 1750, 3019, 3030, 3049, 3072, 3080, 3084, 3130, 3130, 3136, 3148, 3170, 3185, 3492, 3538, 3544, 3596, 3648, 3650, 3805
Zero-point energy: 202.9 kcal/mol
Entropy at 298.15 K (vibrations below 60 cm^-1 counted as 60): 648.3 J/(mol K)
Rotational constants (GHz): 0.393, 0.196, 0.144

COc1cccc(C(=O)NCC(N)=O)c1, C10H12N2O3:

27
C10H12N2O3
C 3.64 0.24 -1.92
O 2.73 -0.54 -2.68
C 1.45 -0.59 -2.23
C 0.57 -1.34 -3.01
C -0.76 -1.45 -2.64
C -1.22 -0.82 -1.48
C -0.34 -0.08 -0.71
C -0.75 0.63 0.54
O -0.09 1.56 1.00
N -1.89 0.20 1.14
C -2.41 0.83 2.33
C -1.74 0.33 3.61
N -0.45 0.69 3.73
O -2.35 -0.32 4.44
C 1.00 0.04 -1.08
H 4.59 0.18 -2.44
H 3.32 1.28 -1.87
H 3.75 -0.16 -0.91
H 0.95 -1.82 -3.90
H -1.44 -2.02 -3.25
H -2.27 -0.88 -1.23
H -2.29 -0.67 0.84
H -3.47 0.62 2.41
H -2.26 1.91 2.23
H 0.07 0.33 4.51
H 0.01 1.17 2.98
H 1.64 0.65 -0.46

Harmonic vibrations (cm^-1): 27, 41, 50, 96, 104, 157, 168, 215, 224, 260, 283, 311, 348, 412, 422, 440, 457, 477, 498, 544, 562, 590, 655, 682, 696, 746, 762, 804, 815, 893, 899, 902, 913, 991, 1012, 1017, 1064, 1082, 1108, 1149, 1167, 1183, 1184, 1216, 1257, 1290, 1312, 1332, 1359, 1364, 1407, 1462, 1472, 1489, 1507, 1516, 1528, 1565, 1627, 1638, 1651, 1708, 1769, 3028, 3082, 3098, 3157, 3164, 3187, 3200, 3212, 3232, 3528, 3660, 3705
Zero-point energy: 136.0 kcal/mol
Entropy at 298.15 K (vibrations below 60 cm^-1 counted as 60): 498.9 J/(mol K)
Rotational constants (GHz): 1.262, 0.283, 0.246

C=C(SC)c1cc(C)c([C@H](S)[N+](=O)[O-])s1, C9H11NO2S3:

26
C9H11NO2S3
C 0.29 -1.08 -3.40
C 0.78 -1.30 -2.18
S 1.98 -2.58 -1.95
C 1.18 -3.57 -0.66
C 0.44 -0.48 -1.01
C 1.20 -0.20 0.09
C 0.58 0.69 1.00
C 1.22 1.15 2.28
C -0.66 1.07 0.57
C -1.61 1.92 1.33
S -3.06 1.09 2.01
N -2.04 3.11 0.48
O -1.65 4.21 0.83
O -2.73 2.86 -0.49
S -1.08 0.34 -0.94
H 0.54 -1.73 -4.22
H -0.35 -0.22 -3.60
H 1.86 -4.38 -0.44
H 0.24 -3.97 -1.03
H 1.02 -2.98 0.24
H 2.20 -0.61 0.22
H 0.66 0.78 3.15
H 2.23 0.77 2.35
H 1.26 2.23 2.34
H -1.10 2.37 2.18
H -3.41 0.50 0.86

Harmonic vibrations (cm^-1): 12, 33, 42, 59, 65, 78, 100, 118, 148, 160, 176, 186, 218, 237, 279, 295, 332, 368, 397, 419, 486, 536, 547, 602, 625, 658, 709, 715, 722, 736, 749, 781, 838, 871, 911, 920, 953, 979, 994, 995, 1042, 1058, 1070, 1199, 1227, 1263, 1271, 1300, 1355, 1385, 1389, 1419, 1431, 1473, 1492, 1493, 1500, 1513, 1592, 1622, 1639, 2705, 3040, 3051, 3104, 3134, 3143, 3147, 3148, 3150, 3208, 3251
Zero-point energy: 117.0 kcal/mol
Entropy at 298.15 K (vibrations below 60 cm^-1 counted as 60): 567.4 J/(mol K)
Rotational constants (GHz): 0.844, 0.235, 0.220